## Enthalpies of isomers (computed, gas phase, 298.15 K)

### C7H9BrO2S (±0.2 kcal/mol)

| isomer | ΔH relative to the lowest isomer listed (kcal/mol) |
| --- | --- |
| C[S@](=O)[C@H](Br)Cc1ccco1 | 0.0 |
| C[S@](=O)[C@@H](Br)Cc1ccco1 | 0.6 |

### C7H12BF3O2 (±0.6 kcal/mol)

| isomer | ΔH relative to the lowest isomer listed (kcal/mol) |
| --- | --- |
| OB(O)[C@@H]1CC[C@@H](C(F)(F)F)CC1 | 0.0 |
| OB(O)[C@H]1CCCC[C@@H]1C(F)(F)F | 0.1 |

### C10H17ClOS2 (±0.2 kcal/mol)

| isomer | ΔH relative to the lowest isomer listed (kcal/mol) |
| --- | --- |
| CS[C@H]1CC[C@@H]2SCOC[C@@]2(C)[C@H]1Cl | 0.0 |
| CS[C@H]1CC[C@H]2SCOC[C@]2(C)[C@@H]1Cl | 1.5 |
| CS[C@H]1CC[C@H]2SCOC[C@]2(C)[C@H]1Cl | 1.9 |
| CS[C@H]1CC[C@H]2SCOC[C@@]2(C)[C@H]1Cl | 7.0 |

### C6H9BrO2 (±0.4 kcal/mol)

| isomer | ΔH relative to the lowest isomer listed (kcal/mol) |
| --- | --- |
| C=CCC[C@H](Br)C(=O)O | 0.0 |
| C=C[C@H](Br)COC(C)=O | 4.4 |